Geometry, computed (gas phase, Å, at the energy minimum)

31
C10H19OP
H -4.2736 0.2510 -1.0800
H 0.7220 -2.1548 0.6703
H 2.9317 -0.2351 2.4297
C 0.3572 -1.1995 1.0630
H -1.4976 -2.0088 1.8546
H 0.4855 0.8850 0.5541
O -3.2158 -1.2196 -0.1389
C -2.1503 0.7766 -0.9069
C 0.8148 -0.0740 0.1337
H 2.2735 2.3570 -0.4438
C -1.3113 -0.4603 -1.2387
H -1.6584 1.3845 -0.1478
C -1.8129 -1.4469 -0.1887
H -2.3176 1.4050 -1.7792
C 3.0708 0.5632 1.7030
H 0.4520 0.5724 -1.9067
C -1.1641 -1.2274 1.1713
H 0.7937 -1.0796 2.0555
H 3.9292 1.8507 -0.8296
H -1.6292 -0.8342 -2.2146
H 0.6620 -1.1555 -1.7050
C 0.2032 -0.2686 -1.2560
H 2.4592 1.4207 1.9909
H 4.1204 0.8549 1.7299
H -1.5139 -0.2764 1.5826
C -3.4553 0.1746 -0.3653
C 2.8800 1.5610 -0.8809
H -3.7675 0.6501 0.5662
H 2.6192 1.4484 -1.9316
H -1.6690 -2.4823 -0.5031
P 2.6621 -0.0321 0.0120

Structure: CP(C)[C@@H]1CC[C@H]2OCC[C@H]2C1